Acidities (calculated, isolated molecules, 298.15 K, machine-learned potential, ±2 kJ/mol):

NC(=O)CCc1cccc(F)c1

ion formed: atom | deprotonation enthalpy (kJ/mol)
[NH-]C(=O)CCc1cccc(F)c1: N | 1487
NC(=O)[CH-]Cc1cccc(F)c1: C | 1535

NC(=O)CCc1cccc(N)c1

[NH-]C(=O)CCc1cccc(N)c1: N | 1495
[NH-]c1cccc(CCC(N)=O)c1: N | 1503
NC(=O)[CH-]Cc1cccc(N)c1: C | 1550

NC(=O)CCc1cccc([N+](=O)[O-])c1

[NH-]C(=O)CCc1cccc([N+](=O)[O-])c1: N | 1465
NC(=O)[CH-]Cc1cccc([N+](=O)[O-])c1: C | 1511

NC(=O)c1cccc(CCC(=O)O)c1

NC(=O)c1cccc(CCC(=O)[O-])c1: O | 1398
[NH-]C(=O)c1cccc(CCC(=O)O)c1: N | 1477
NC(=O)c1cccc(C[CH-]C(=O)O)c1: C | 1487

NC(=O)c1cccc(CCC=O)c1

NC(=O)c1cccc(C[CH-]C=O)c1: C | 1458
[NH-]C(=O)c1cccc(CCC=O)c1: N | 1473

NC(=O)c1cccc(CCCO)c1

[NH-]C(=O)c1cccc(CCCO)c1: N | 1479
NC(=O)c1cccc(CCC[O-])c1: O | 1487

NC(=O)c1cccc(CCCl)c1

[NH-]C(=O)c1cccc(CCCl)c1: N | 1466

NC(=O)c1cccc(CCS)c1

NC(=O)c1cccc(CC[S-])c1: S | 1428
[NH-]C(=O)c1cccc(CCS)c1: N | 1471

NC(=O)c1cccc(CCc2ccccc2)c1

[NH-]C(=O)c1cccc(CCc2ccccc2)c1: N | 1485

NCCCc1cccc(Br)c1

[NH-]CCCc1cccc(Br)c1: N | 1620

NCCCc1cccc(C(F)(F)F)c1

[NH-]CCCc1cccc(C(F)(F)F)c1: N | 1611

NCCCc1cccc(CO)c1

NCCCc1cccc(C[O-])c1: O | 1543